Conformers, calculated (gas phase, atoms numbered as in the SMILES, hydrogens last, from a machine-learned potential, ±0.004 eV)

**C[C@H](c1nc(F)c[nH]1)[C@H]1CCC[C@H](N(C)C)C[C@H]1NO**

conformer: shape | energy above the lowest (eV)
- 1: C1-C2-C3-N4 -37°; C1-C2-C9-C10 54°; C12-C13-N14-C15 52°; C17-C18-N19-O20 -164°; C18-N19-O20-H45 -127° | 0.000
- 2: C1-C2-C3-N4 -39°; C1-C2-C9-C10 54°; C12-C13-N14-C15 53°; C17-C18-N19-O20 -170°; C18-N19-O20-H45 48° | 0.052
- 3: C1-C2-C3-N4 -74°; C1-C2-C9-C10 179°; C12-C13-N14-C15 50°; C17-C18-N19-O20 -54°; C18-N19-O20-H45 -127° | 0.126
- 4: C1-C2-C3-N4 130°; C1-C2-C9-C10 79°; C12-C13-N14-C15 45°; C17-C18-N19-O20 -137°; C18-N19-O20-H45 -114°; hydrogen bond O20-H···N4 1.86 Å | 0.127
- 5: C1-C2-C3-N4 -41°; C1-C2-C9-C10 76°; C12-C13-N14-C15 155°; C17-C18-N19-O20 -153°; C18-N19-O20-H45 120°; hydrogen bond N8-H···O20 2.00 Å | 0.190

**C[C@H](c1nc(F)c[nH]1)[C@H]1CCC[C@@H](N(C)C)C[C@@H]1NO**

- 1: C1-C2-C3-N4 -37°; C1-C2-C9-C10 61°; C12-C13-N14-C15 -72°; C17-C18-N19-O20 146°; C18-N19-O20-H45 137°; hydrogen bond N8-H···O20 2.15 Å | 0.000
- 2: C1-C2-C3-N4 -36°; C1-C2-C9-C10 61°; C12-C13-N14-C15 -165°; C17-C18-N19-O20 148°; C18-N19-O20-H45 135°; hydrogen bond N8-H···O20 2.14 Å | 0.006
- 3: C1-C2-C3-N4 -45°; C1-C2-C9-C10 69°; C12-C13-N14-C15 -164°; C17-C18-N19-O20 57°; C18-N19-O20-H45 132° | 0.007
- 4: C1-C2-C3-N4 165°; C1-C2-C9-C10 78°; C12-C13-N14-C15 -68°; C17-C18-N19-O20 60°; C18-N19-O20-H45 117° | 0.037
- 5: C1-C2-C3-N4 -80°; C1-C2-C9-C10 -174°; C12-C13-N14-C15 -163°; C17-C18-N19-O20 56°; C18-N19-O20-H45 127° | 0.081

**C[C@H](c1nc(F)c[nH]1)[C@@H]1CCC[C@H](N(C)C)C[C@H]1NO**

- 1: C1-C2-C3-N4 -38°; C1-C2-C9-C10 50°; C12-C13-N14-C15 70°; C17-C18-N19-O20 -167°; C18-N19-O20-H45 -138° | 0.000
- 2: C1-C2-C3-N4 108°; C1-C2-C9-C10 -41°; C12-C13-N14-C15 53°; C17-C18-N19-O20 -148°; C18-N19-O20-H45 -119°; hydrogen bond O20-H···N4 1.92 Å | 0.014
- 3: C1-C2-C3-N4 175°; C1-C2-C9-C10 68°; C12-C13-N14-C15 -68°; C17-C18-N19-O20 -59°; C18-N19-O20-H45 -129° | 0.055
- 4: C1-C2-C3-N4 -49°; C1-C2-C9-C10 -153°; C12-C13-N14-C15 -71°; C17-C18-N19-O20 68°; C18-N19-O20-H45 -121°; hydrogen bond N19-H···N4 2.15 Å | 0.058
- 5: C1-C2-C3-N4 122°; C1-C2-C9-C10 -48°; C12-C13-N14-C15 156°; C17-C18-N19-O20 -68°; C18-N19-O20-H45 121° | 0.064